Conformers of CS[C@@H]1COO1 (computed, gas phase, atoms numbered as in the SMILES, hydrogens last, machine-learned potential, ±0.4 kJ/mol)

conformer,shape,ΔE (kJ/mol)
1,C1-S2-C3-C4 48°,0.0
2,C1-S2-C3-C4 -171°,6.5